## Proton affinities (calculated, isolated molecules, 298.15 K, ±0.5 kcal/mol)

### CC(C)C(=O)C1CO1

ion formed: atom, proton affinity (kcal/mol)
CC(C)C(=[OH+])C1CO1: O, 200.4
CC(C)C(=O)C1C[OH+]1: O, 193.9

### CCC(=O)C1CO1

CCC(=[OH+])C1CO1: O, 198.0
CCC(=O)C1C[OH+]1: O, 192.5

### CN(C)C(=O)C1CO1

CN(C)C(=[OH+])C1CO1: O, 220.4

### COc1ccc(C(=O)C2CO2)cc1

COc1ccc(C(=[OH+])C2CO2)cc1: O, 218.5
C[OH+]c1ccc(C(=O)C2CO2)cc1: O, 184.2